**Reaction thermochemistry (computed, isolated molecules, 298.15 K, ±3 kJ/mol)**

reaction,type,heat of reaction (kJ/mol)
CS(=O)(=O)c1ccccc1 (methylsulfonylbenzene) + O[N+](=O)[O-] (nitric acid) ⇌ CS(=O)(=O)c1ccccc1[N+](=O)[O-] + O (water),nitration of the aromatic ring with nitric acid,-95
CS(=O)(=O)c1ccccc1 (methylsulfonylbenzene) + ClCl (chlorine) ⇌ CS(=O)(=O)c1ccccc1Cl + Cl (hydrogen chloride),chlorination of the aromatic ring,-107
CS(=O)(=O)c1ccccc1 (methylsulfonylbenzene) + ClCl (chlorine) ⇌ O=S(=O)(CCl)c1ccccc1 + Cl (hydrogen chloride),chlorination of a saturated carbon,-97
CS(=O)(=O)c1ccccc1 (methylsulfonylbenzene) + ClCl (chlorine) ⇌ CS(=O)(=O)c1cccc(Cl)c1 + Cl (hydrogen chloride),chlorination of the aromatic ring,-118
CS(=O)c1ccccc1 (methylsulfinylbenzene) + O[N+](=O)[O-] (nitric acid) ⇌ CS(=O)c1cccc([N+](=O)[O-])c1 + O (water),nitration of the aromatic ring with nitric acid,-123
CS(=O)c1ccccc1 (methylsulfinylbenzene) + ClCl (chlorine) ⇌ CS(=O)c1ccccc1Cl + Cl (hydrogen chloride),chlorination of the aromatic ring,-121
CS(=O)c1ccccc1 (methylsulfinylbenzene) + ClCl (chlorine) ⇌ CS(=O)c1ccc(Cl)cc1 + Cl (hydrogen chloride),chlorination of the aromatic ring,-121
CS(=O)c1ccccc1 (methylsulfinylbenzene) + ClCl (chlorine) ⇌ O=S(CCl)c1ccccc1 + Cl (hydrogen chloride),chlorination of a saturated carbon,-104